Geometry (computed, isolated molecules, Å, at the energy minimum)

21
C7H9F4N
H 0.740 -0.456 -0.146
F 1.057 0.521 2.294
N -0.169 -0.026 -0.234
F 0.023 2.229 1.487
H -1.832 0.611 0.802
C -0.980 -2.403 1.051
F 2.474 -0.042 -1.340
H -0.597 -2.467 0.044
C -0.247 0.974 -1.187
H 1.350 -0.829 -2.792
C 0.579 1.102 -2.235
F -0.835 1.135 3.132
C -0.887 0.100 1.002
H -1.213 -3.324 1.565
H -1.567 -1.187 2.654
H 2.373 0.543 -3.262
C 1.703 0.161 -2.496
H 0.415 1.915 -2.924
C -0.149 1.004 1.990
H -1.065 1.669 -1.052
C -1.173 -1.230 1.647
SMILES: C=C[C@H](N/C=C\CF)C(F)(F)F

16
C4H8ClNO2
Cl 1.579 2.192 -1.684
H -1.447 -0.143 1.355
O -1.476 0.939 -1.207
N 1.109 1.370 -0.217
H -0.133 0.777 2.089
H 1.538 -0.845 1.183
H -1.787 -1.036 -2.318
O -0.907 -1.110 -1.925
C 0.540 -0.794 0.751
H -0.482 -0.850 2.647
H 0.246 -1.808 0.478
H 1.395 -0.440 -1.190
C 0.654 0.023 -0.542
C -0.683 0.037 -1.260
C -0.440 -0.216 1.764
H 0.294 1.903 0.078
SMILES: CC[C@H](NCl)C(=O)O

37
C14H15F3N4S
H 0.501 1.024 -1.332
H 3.853 2.017 -2.404
C -1.014 0.257 2.532
C 0.508 -0.541 0.154
H -0.369 -0.469 3.031
H -4.989 -2.243 -1.319
H -3.665 -3.237 -1.952
H -1.762 0.582 3.252
C 3.396 2.812 -1.830
H 3.569 3.827 -2.158
H 2.879 0.439 -0.893
C 2.648 2.551 -0.761
C -0.981 -0.776 0.200
N 3.875 0.198 1.443
H 1.011 -1.259 -0.489
H -3.638 -0.221 2.199
H 2.201 3.360 -0.193
C 2.353 1.162 -0.267
H -4.005 -1.676 -2.678
N 2.878 1.449 3.291
C -0.939 -1.887 -2.036
F -0.156 -0.930 -2.566
F -0.125 -2.905 -1.703
C -1.707 -1.384 -0.838
S 4.089 0.350 3.039
C 0.846 0.879 -0.310
H -0.393 1.115 2.279
C -1.684 -0.351 1.333
C -3.098 -1.554 -0.720
C 2.875 1.000 1.129
H 0.332 1.613 0.312
C -3.059 -0.545 1.341
F -1.705 -2.326 -3.032
N -3.751 -1.121 0.364
C -3.987 -2.221 -1.736
N 2.307 1.707 2.159
H 0.904 -0.695 1.159
SMILES: C=C[C@H](CCc1c(C)cnc(C)c1C(F)(F)F)c1nnsn1

28
C13H13ClO
H -1.207 0.468 1.240
C -1.240 -0.735 -0.524
C 0.678 1.605 -0.486
H -1.187 1.893 -1.470
H -2.353 -0.188 -2.277
H -0.062 -1.575 1.055
H -0.428 -4.008 -2.453
O 0.882 2.283 1.836
H -1.078 2.669 0.105
H 0.451 -3.660 -0.164
H -1.839 -2.263 -3.501
H 0.963 0.751 -1.095
C 1.552 1.923 2.962
C 2.196 0.552 1.333
C -0.161 -2.901 -0.632
Cl 1.387 3.044 -1.322
C -0.654 -3.097 -1.916
H 1.342 2.505 3.839
H -2.598 0.745 0.208
H 2.675 -0.230 0.769
C -1.524 0.556 0.199
C 2.369 0.869 2.718
C 1.289 1.437 0.849
C -1.735 -0.946 -1.813
C -0.452 -1.727 0.057
C -1.446 -2.116 -2.504
H 3.012 0.384 3.430
C -0.834 1.762 -0.447
SMILES: Cl[C@H](CCc1ccccc1)c1ccco1